A distorted molecule: calculated positions (bohr), relaxed positions (bohr), forces (hartree/bohr, ±0.00018) and work on the way back, half of force times distance (hartree); atoms in the order of the SMILES, hydrogens last

O=C(C[C@H](O)Oc1ccccc1)CC(F)(F)F

atom x y z x0 y0 z0 Fx Fy Fz work
O1 1.453 3.935 -3.088 1.400 4.022 -3.155 0.1168 -0.0277 -0.1641 0.0012
C2 0.309 4.195 -1.350 0.238 4.283 -1.198 -0.1359 0.0373 0.1849 0.0205
C3 1.038 3.073 1.332 1.169 3.161 1.261 0.1027 0.0307 -0.0868 0.0112
C4 2.029 0.466 0.880 2.109 0.469 0.877 0.0040 -0.0404 0.0624 0.0000
O5 3.938 0.172 -0.789 4.164 0.309 -0.738 0.0199 -0.0183 0.0114 0.0013
O6 -0.195 -0.884 0.090 -0.034 -0.864 -0.023 0.0201 0.0002 -0.0025 0.0018
C7 0.079 -3.427 -0.296 0.050 -3.454 0.005 0.0680 -0.0160 0.0344 0.0044
C8 2.416 -5.033 0.310 2.217 -4.857 0.502 -0.0260 0.1963 -0.0158 0.0183
C9 2.130 -7.373 0.479 2.060 -7.486 0.511 -0.0773 -0.1555 0.0008 0.0115
C10 -0.221 -8.821 0.138 -0.204 -8.710 0.009 -0.0136 0.1915 -0.0251 0.0121
C11 -2.344 -7.149 -0.655 -2.351 -7.279 -0.511 -0.0028 -0.1556 0.0230 0.0118
C12 -2.088 -4.650 -0.724 -2.232 -4.664 -0.510 -0.0825 0.0642 -0.0159 0.0038
C13 -2.205 5.753 -1.432 -2.228 5.747 -1.206 0.0247 -0.0842 0.2362 0.0267
C14 -1.988 8.098 0.265 -2.100 8.157 0.308 -0.0575 -0.0024 0.0330 0.0039
F15 -0.266 9.633 -0.505 -0.207 9.635 -0.469 0.0336 0.0126 -0.0003 0.0010
F16 -4.181 9.461 0.212 -4.239 9.473 0.085 0.0047 -0.0111 -0.0100 0.0004
F17 -1.777 7.666 2.891 -1.742 7.722 2.777 0.0157 -0.0053 -0.0444 0.0027
H18 2.537 4.337 2.193 2.727 4.325 1.946 -0.0057 -0.0135 -0.0190 0.0019
H19 -0.131 3.063 2.733 -0.313 3.177 2.681 -0.0915 -0.0021 0.0715 0.0063
H20 2.820 -0.438 2.846 2.705 -0.347 2.675 -0.0246 0.0186 -0.0439 0.0060
H21 3.862 1.511 -1.924 3.776 1.343 -2.195 -0.0004 0.0233 -0.0298 0.0021
H22 4.185 -4.046 0.725 4.011 -3.940 0.812 -0.0075 -0.0058 -0.0053 0.0001
H23 3.551 -8.594 0.946 3.747 -8.573 0.897 0.0460 -0.0221 0.0118 0.0040
H24 0.110 -10.621 0.015 -0.296 -10.748 0.012 -0.0055 -0.1045 -0.0039 0.0078
H25 -4.271 -8.260 -0.894 -4.128 -8.203 -0.910 0.0399 0.0345 0.0004 0.0038
H26 -3.956 -3.408 -0.972 -3.882 -3.526 -0.897 0.0459 -0.0274 0.0035 0.0034
H27 -2.718 6.233 -3.016 -2.686 6.242 -3.145 -0.0522 0.0492 -0.1702 0.0104
H28 -3.812 4.460 -0.307 -3.728 4.584 -0.404 0.0410 0.0335 -0.0360 0.0055

Sum of the work: 0.1839 hartree. Energy above the relaxed shape: 0.1844 hartree